Torsional profiles of N#CC[C@@H]1CC=CC(=O)C1 (calculated, gas phase, the rest relaxed at each angle, atoms numbered as in the SMILES, hydrogens last, machine-learned potential, ±0.4 kJ/mol)

C2-C3-C4-C5 angle (degrees): energy (kJ/mol)
-150: 9.2
-120: 15.4
-90: 7.1
-60: 0.0
-30: 7.3
0: 16.4
30: 16.4
60: 13.7
90: 19.0
120: 24.5
150: 14.8
180: 4.4